Calculated positions (Å), a relaxed molecule. Atoms in the order of the SMILES, hydrogens last

CN(C)CN(C)C(=O)COC(F)(F)F

| atom | x (Å) | y (Å) | z (Å) |
| --- | --- | --- | --- |
| C1 | 0.764 | 1.199 | 2.338 |
| N2 | 0.042 | 1.851 | 1.256 |
| C3 | 0.353 | 3.270 | 1.227 |
| C4 | 0.364 | 1.248 | -0.023 |
| N5 | -0.212 | -0.075 | -0.143 |
| C6 | -1.659 | -0.124 | -0.260 |
| C7 | 0.605 | -1.155 | -0.128 |
| O8 | 1.801 | -1.100 | 0.112 |
| C9 | -0.014 | -2.524 | -0.391 |
| O10 | -0.916 | -2.581 | -1.504 |
| C11 | -0.331 | -2.640 | -2.710 |
| F12 | -1.284 | -2.657 | -3.624 |
| F13 | 0.463 | -1.592 | -2.946 |
| F14 | 0.418 | -3.734 | -2.863 |
| H15 | 1.852 | 1.315 | 2.239 |
| H16 | 0.539 | 0.135 | 2.347 |
| H17 | 0.449 | 1.628 | 3.288 |
| H18 | 1.422 | 3.465 | 1.057 |
| H19 | 0.075 | 3.718 | 2.179 |
| H20 | -0.218 | 3.758 | 0.438 |
| H21 | -0.063 | 1.878 | -0.806 |
| H22 | 1.442 | 1.153 | -0.186 |
| H23 | -1.982 | 0.027 | -1.290 |
| H24 | -2.050 | -1.073 | 0.089 |
| H25 | -2.060 | 0.667 | 0.370 |
| H26 | -0.606 | -2.840 | 0.465 |
| H27 | 0.809 | -3.219 | -0.529 |